**Geometry of CO[C@@]1(OC[C@@H](N)S(N)(=O)=O)C[C@H](N)[C@@H](Cl)C1, C8H18ClN3O4S (computed, isolated molecules, Å, at the energy minimum)**

Rotational constants (GHz): 0.534, 0.267, 0.219

35
CO[C@@]1(OC[C@@H](N)S(N)(=O)=O)C[C@H](N)[C@@H](Cl)C1 C8H18ClN3O4S
H 0.401 0.570 -3.856
H -3.176 1.164 0.442
H -2.590 -1.218 2.023
O 1.122 3.341 -2.431
C -0.054 -1.105 0.606
Cl -1.607 0.769 3.814
H -0.110 -0.620 -1.899
C 0.008 -0.633 2.067
H 2.551 0.873 -1.887
C 0.892 -0.467 -1.493
H 1.448 3.531 0.065
O -0.707 1.994 -1.448
H 0.972 -0.204 2.327
H 1.651 -2.690 1.967
H 1.735 -3.833 0.613
N 1.376 0.619 -3.584
C 1.582 -2.793 0.883
C 1.503 0.749 -2.160
O 0.289 -2.446 0.412
C -1.152 0.341 2.146
O 0.843 -0.250 -0.095
H -1.941 -1.841 -0.209
H -0.928 1.282 1.641
C -2.268 -0.385 1.394
H -0.198 -1.478 2.725
H -1.572 -0.155 -0.612
N 1.423 2.541 -0.139
C -1.519 -0.914 0.168
S 0.696 2.270 -1.583
H -3.900 0.741 1.846
N -3.437 0.376 1.024
H 1.785 1.416 -4.053
H 1.034 1.972 0.600
H 1.496 -1.342 -1.735
H 2.352 -2.176 0.418